Geometry and vibrations, calculated (gas phase, Å, at the energy minimum)

CCO[C@@H]1CSC[C@H](NC(=O)C[P@@](C)c2ccc3[nH]cnc3c2)C1, C17H24N3O2PS

Vibrational wavenumbers, cm⁻¹: 18, 32, 38, 45, 50, 76, 82, 95, 108, 128, 146, 162, 171, 192, 206, 224, 243, 249, 258, 272, 284, 292, 309, 324, 350, 366, 379, 401, 427, 444, 449, 455, 473, 486, 506, 562, 588, 604, 617, 659, 696, 707, 727, 776, 778, 790, 804, 806, 811, 821, 826, 850, 856, 877, 893, 903, 911, 923, 934, 938, 947, 961, 962, 982, 1048, 1073, 1082, 1094, 1101, 1106, 1124, 1134, 1141, 1151, 1158, 1185, 1193, 1206, 1210, 1238, 1243, 1267, 1274, 1282, 1282, 1294, 1309, 1313, 1319, 1330, 1370, 1373, 1380, 1392, 1401, 1410, 1422, 1443, 1454, 1464, 1468, 1469, 1471, 1482, 1490, 1500, 1501, 1507, 1528, 1532, 1534, 1621, 1661, 1726, 2991, 3004, 3023, 3031, 3036, 3038, 3044, 3045, 3049, 3058, 3107, 3111, 3121, 3122, 3126, 3129, 3133, 3138, 3165, 3197, 3201, 3248, 3605, 3677
Zero-point energy: 1043.2 kJ/mol
Entropy at 298.15 K (vibrations below 60 cm^-1 counted as 60): 680.3 J/(mol K)
Rotational constants (GHz): 0.285, 0.174, 0.121

48
CCO[C@@H]1CSC[C@H](NC(=O)C[P@@](C)c2ccc3[nH]cnc3c2)C1
C 3.076 2.738 -3.021
C 1.594 2.461 -2.937
O 1.248 2.336 -1.571
C -0.093 1.914 -1.364
C -1.077 3.055 -1.594
S -2.785 2.524 -1.356
C -2.627 1.857 0.312
C -1.528 0.804 0.385
N -1.480 0.201 1.710
C -2.357 -0.793 2.031
O -3.347 -1.023 1.351
C -2.006 -1.614 3.240
P -1.118 -3.207 2.824
C -2.304 -3.963 1.654
C 0.174 -2.541 1.714
C 1.342 -2.059 2.349
C 2.375 -1.457 1.650
C 2.218 -1.363 0.269
N 2.994 -0.815 -0.725
C 2.304 -0.974 -1.896
N 1.163 -1.591 -1.754
C 1.079 -1.851 -0.392
C 0.044 -2.447 0.332
C -0.168 1.403 0.062
H 3.387 2.831 -4.060
H 3.641 1.928 -2.560
H 3.320 3.661 -2.500
H 1.033 3.272 -3.409
H 1.338 1.533 -3.464
H -0.324 1.093 -2.054
H -0.836 3.883 -0.923
H -1.027 3.418 -2.620
H -2.422 2.661 1.022
H -3.587 1.406 0.553
H -1.767 0.020 -0.338
H -0.587 0.187 2.176
H -2.925 -1.894 3.753
H -1.371 -1.066 3.937
H -3.145 -4.340 2.235
H -2.689 -3.267 0.912
H -1.821 -4.811 1.168
H 1.431 -2.174 3.423
H 3.257 -1.090 2.157
H 3.857 -0.317 -0.611
H 2.700 -0.614 -2.831
H -0.839 -2.796 -0.184
H 0.608 0.649 0.196
H 0.047 2.231 0.745

CCO[C@@H]1CSC[C@@H](OC)C[C@H]1CSc1ccccc1, C16H24O2S2

Vibrational wavenumbers, cm⁻¹: 15, 33, 41, 48, 54, 60, 71, 92, 120, 144, 181, 191, 198, 216, 223, 241, 255, 276, 283, 309, 347, 366, 388, 405, 410, 422, 434, 481, 508, 520, 543, 616, 623, 704, 706, 712, 748, 775, 792, 814, 824, 845, 854, 856, 897, 922, 930, 964, 986, 988, 1002, 1013, 1022, 1044, 1047, 1064, 1100, 1107, 1120, 1126, 1131, 1144, 1155, 1159, 1172, 1182, 1189, 1198, 1210, 1213, 1227, 1237, 1254, 1267, 1281, 1293, 1307, 1310, 1321, 1333, 1359, 1364, 1377, 1393, 1401, 1408, 1413, 1442, 1453, 1464, 1470, 1476, 1480, 1493, 1495, 1504, 1508, 1518, 1521, 1534, 1621, 1635, 2948, 2985, 2988, 3003, 3024, 3027, 3041, 3046, 3047, 3055, 3062, 3065, 3088, 3108, 3109, 3110, 3129, 3132, 3138, 3174, 3183, 3193, 3205, 3210
Zero-point energy: 987.3 kJ/mol
Entropy at 298.15 K (vibrations below 60 cm^-1 counted as 60): 635.5 J/(mol K)
Rotational constants (GHz): 0.299, 0.222, 0.161

44
CCO[C@@H]1CSC[C@@H](OC)C[C@H]1CSc1ccccc1
C 4.279 0.520 1.073
C 3.316 -0.589 1.422
O 2.098 -0.335 0.747
C 1.077 -1.287 1.005
C 1.262 -2.533 0.143
S 0.737 -2.375 -1.577
C -0.989 -2.865 -1.391
C -1.892 -1.852 -0.696
O -3.200 -2.391 -0.574
C -3.929 -2.402 -1.781
C -1.464 -1.477 0.715
C -0.243 -0.554 0.789
C -0.411 0.482 1.903
S -1.645 1.748 1.557
C -0.871 2.732 0.314
C -1.672 3.717 -0.274
C -1.147 4.562 -1.240
C 0.180 4.435 -1.642
C 0.972 3.452 -1.064
C 0.459 2.601 -0.087
H 4.444 0.550 -0.002
H 3.880 1.482 1.389
H 5.235 0.359 1.569
H 3.728 -1.559 1.126
H 3.133 -0.623 2.503
H 1.144 -1.601 2.059
H 0.732 -3.382 0.575
H 2.319 -2.795 0.119
H -1.340 -3.044 -2.407
H -1.034 -3.813 -0.852
H -1.933 -0.935 -1.299
H -3.946 -1.408 -2.237
H -4.945 -2.698 -1.535
H -3.525 -3.114 -2.505
H -1.313 -2.383 1.309
H -2.320 -0.958 1.147
H -0.140 -0.025 -0.161
H -0.774 -0.002 2.813
H 0.536 0.963 2.141
H -2.706 3.814 0.029
H -1.779 5.318 -1.685
H 0.586 5.089 -2.399
H 2.002 3.334 -1.372
H 1.099 1.838 0.331

CCO[C@@H]1CSC[C@H](OC)C[C@H]1CSc1ccccc1, C16H24O2S2

Vibrational wavenumbers, cm⁻¹: 23, 28, 39, 54, 78, 95, 108, 131, 143, 164, 170, 177, 222, 226, 248, 251, 260, 283, 307, 310, 342, 345, 355, 395, 407, 415, 432, 460, 488, 541, 603, 624, 672, 704, 706, 735, 752, 762, 782, 804, 824, 834, 850, 855, 864, 906, 919, 937, 986, 1002, 1014, 1017, 1026, 1044, 1047, 1051, 1091, 1100, 1113, 1120, 1122, 1134, 1139, 1149, 1172, 1185, 1187, 1189, 1204, 1206, 1212, 1246, 1266, 1274, 1284, 1303, 1309, 1315, 1330, 1353, 1360, 1365, 1378, 1392, 1404, 1406, 1420, 1434, 1461, 1466, 1473, 1478, 1481, 1490, 1491, 1502, 1508, 1518, 1522, 1534, 1621, 1635, 2971, 3000, 3011, 3036, 3040, 3046, 3048, 3050, 3059, 3062, 3063, 3078, 3089, 3114, 3124, 3125, 3130, 3131, 3136, 3176, 3181, 3193, 3206, 3210
Zero-point energy: 989.5 kJ/mol
Entropy at 298.15 K (vibrations below 60 cm^-1 counted as 60): 618.1 J/(mol K)
Rotational constants (GHz): 0.418, 0.209, 0.182

44
CCO[C@@H]1CSC[C@H](OC)C[C@H]1CSc1ccccc1
C -3.275 0.171 1.822
C -2.455 0.507 0.599
O -1.681 1.656 0.909
C -0.744 2.074 -0.089
C -1.417 2.169 -1.456
S -0.511 3.214 -2.613
C 0.564 2.005 -3.411
C 1.225 0.961 -2.514
O 0.378 -0.181 -2.499
C 1.064 -1.351 -2.101
C 1.572 1.453 -1.103
C 0.516 1.200 -0.023
C 1.154 1.396 1.356
S 2.397 0.159 1.799
C 1.451 -1.328 1.875
C 2.122 -2.529 1.634
C 1.443 -3.738 1.710
C 0.085 -3.764 2.009
C -0.585 -2.569 2.247
C 0.093 -1.356 2.191
H -2.635 -0.058 2.673
H -3.911 -0.691 1.623
H -3.907 1.015 2.092
H -1.813 -0.335 0.321
H -3.120 0.710 -0.244
H -0.475 3.090 0.211
H -1.567 1.192 -1.911
H -2.388 2.645 -1.321
H 1.337 2.611 -3.885
H 0.018 1.480 -4.193
H 2.160 0.672 -3.012
H 0.346 -2.166 -2.126
H 1.471 -1.269 -1.090
H 1.884 -1.570 -2.792
H 2.480 0.945 -0.774
H 1.805 2.520 -1.153
H 0.190 0.162 -0.103
H 1.708 2.338 1.384
H 0.394 1.448 2.131
H 3.173 -2.508 1.379
H 1.975 -4.660 1.522
H -0.446 -4.705 2.055
H -1.640 -2.575 2.484
H -0.437 -0.437 2.389

CCO[C@@H]1CSC[C@@](SC)([Si](C)(C)C)C1, C11H24OS2Si

Vibrational wavenumbers, cm⁻¹: 35, 49, 63, 95, 101, 123, 130, 145, 151, 163, 167, 171, 191, 199, 207, 226, 236, 245, 254, 261, 265, 289, 304, 319, 370, 390, 441, 499, 574, 625, 667, 685, 694, 701, 708, 730, 745, 759, 778, 809, 826, 836, 860, 866, 869, 873, 911, 943, 949, 977, 995, 1021, 1066, 1095, 1105, 1142, 1161, 1188, 1202, 1257, 1274, 1285, 1287, 1294, 1298, 1312, 1318, 1345, 1349, 1378, 1393, 1408, 1442, 1450, 1456, 1458, 1460, 1464, 1468, 1469, 1471, 1479, 1483, 1486, 1496, 1507, 1527, 2950, 2984, 3009, 3013, 3025, 3028, 3028, 3043, 3047, 3047, 3048, 3079, 3095, 3102, 3105, 3107, 3113, 3117, 3124, 3126, 3128, 3133, 3134, 3174
Zero-point energy: 876.4 kJ/mol
Entropy at 298.15 K (vibrations below 60 cm^-1 counted as 60): 609.2 J/(mol K)
Rotational constants (GHz): 0.599, 0.331, 0.298

39
CCO[C@@H]1CSC[C@@](SC)([Si](C)(C)C)C1
C 1.640 3.992 0.511
C 1.659 2.555 0.971
O 1.908 1.738 -0.160
C 2.096 0.375 0.153
C 2.642 -0.311 -1.086
S 1.478 -0.311 -2.461
C 0.081 -1.106 -1.619
C -0.343 -0.494 -0.280
S -1.353 1.027 -0.429
C -0.784 1.959 -1.866
Si -1.605 -1.711 0.507
C -0.713 -3.266 1.055
C -2.895 -2.174 -0.760
C -2.397 -0.931 2.007
C 0.851 -0.341 0.678
H 0.844 4.145 -0.215
H 2.588 4.259 0.049
H 1.464 4.654 1.358
H 0.699 2.293 1.422
H 2.447 2.394 1.717
H 2.863 0.300 0.939
H 2.922 -1.337 -0.837
H 3.528 0.213 -1.441
H -0.743 -1.082 -2.332
H 0.350 -2.155 -1.465
H 0.255 2.253 -1.759
H -0.924 1.401 -2.787
H -1.432 2.835 -1.883
H -0.125 -3.718 0.255
H -1.452 -4.005 1.372
H -0.051 -3.084 1.902
H -3.356 -1.286 -1.191
H -3.679 -2.770 -0.289
H -2.470 -2.770 -1.568
H -2.967 -0.040 1.747
H -3.078 -1.645 2.473
H -1.652 -0.651 2.753
H 1.194 -1.343 0.960
H 0.511 0.135 1.598

CCO[C@@H]1CSC[C@@H](SC)C1, C8H16OS2

Vibrational wavenumbers, cm⁻¹: 43, 50, 68, 88, 113, 160, 180, 220, 230, 250, 276, 317, 343, 369, 406, 464, 514, 626, 667, 742, 758, 778, 822, 857, 865, 894, 929, 965, 974, 990, 1040, 1062, 1074, 1118, 1142, 1147, 1164, 1189, 1201, 1242, 1263, 1279, 1298, 1310, 1324, 1348, 1358, 1390, 1400, 1408, 1443, 1460, 1469, 1478, 1490, 1492, 1493, 1509, 1533, 2993, 3018, 3027, 3027, 3029, 3039, 3040, 3048, 3049, 3082, 3115, 3121, 3122, 3130, 3135, 3143
Zero-point energy: 611.3 kJ/mol
Entropy at 298.15 K (vibrations below 60 cm^-1 counted as 60): 480.1 J/(mol K)
Rotational constants (GHz): 1.026, 0.566, 0.407

27
CCO[C@@H]1CSC[C@@H](SC)C1
C -1.310 3.682 -0.011
C -1.120 2.231 -0.377
O -0.912 1.498 0.816
C -0.697 0.112 0.591
C -1.158 -0.611 1.842
S -1.034 -2.403 1.657
C 0.731 -2.468 1.287
C 1.114 -1.626 0.078
S 0.341 -2.313 -1.422
C 1.529 -1.698 -2.631
C 0.776 -0.151 0.297
H -2.158 3.794 0.662
H -1.495 4.275 -0.905
H -0.423 4.069 0.486
H -0.264 2.118 -1.052
H -2.003 1.842 -0.895
H -1.306 -0.226 -0.254
H -2.205 -0.387 2.035
H -0.571 -0.283 2.702
H 0.971 -3.517 1.118
H 1.288 -2.120 2.160
H 2.192 -1.724 -0.070
H 1.577 -0.611 -2.621
H 2.518 -2.114 -2.451
H 1.181 -2.021 -3.609
H 1.357 0.223 1.146
H 1.080 0.427 -0.578